# Calculated conformers (isolated molecules, atoms numbered as in the SMILES, hydrogens last, from a machine-learned potential, ±0.4 kJ/mol)

## C#CCSCF

conformer: shape | energy above the lowest (kJ/mol)
1: C2-C3-S4-C5 -61°; C3-S4-C5-F6 -71° | 0.0
2: C2-C3-S4-C5 -176°; C3-S4-C5-F6 -70° | 6.3
3: C2-C3-S4-C5 68°; C3-S4-C5-F6 -82° | 9.0
4: C2-C3-S4-C5 61°; C3-S4-C5-F6 170° | 20.0
5: C2-C3-S4-C5 -180°; C3-S4-C5-F6 179° | 26.6

## COC(=O)c1ccc(CNc2nc(C)[nH]c2C(F)F)c([N+](=O)[O-])c1

1: C1-O2-C3-O4 0°; O2-C3-C5-C6 180°; C7-C8-C9-N10 114°; C8-C9-N10-C11 -43°; C9-N10-C11-N12 102°; hydrogen bond N10-H···O23 2.22 Å | 0.0
2: C1-O2-C3-O4 0°; O2-C3-C5-C6 180°; C7-C8-C9-N10 -123°; C8-C9-N10-C11 68°; C9-N10-C11-N12 32° | 0.3
3: C1-O2-C3-O4 0°; O2-C3-C5-C6 179°; C7-C8-C9-N10 118°; C8-C9-N10-C11 -57°; C9-N10-C11-N12 -32°; hydrogen bond N10-H···O22 2.20 Å | 0.5
4: C1-O2-C3-O4 -1°; O2-C3-C5-C6 180°; C7-C8-C9-N10 78°; C8-C9-N10-C11 69°; C9-N10-C11-N12 70° | 2.6
5: C1-O2-C3-O4 0°; O2-C3-C5-C6 -178°; C7-C8-C9-N10 -17°; C8-C9-N10-C11 -76°; C9-N10-C11-N12 1° | 4.8

## CO/C(C)=N/CCCl

1: C1-O2-C3-C4 -179°; C3-N5-C6-C7 113°; N5-C6-C7-Cl8 -69° | 0.0
2: C1-O2-C3-C4 180°; C3-N5-C6-C7 180°; N5-C6-C7-Cl8 180° | 1.3
3: C1-O2-C3-C4 -179°; C3-N5-C6-C7 -103°; N5-C6-C7-Cl8 -176° | 3.2
4: C1-O2-C3-C4 -180°; C3-N5-C6-C7 106°; N5-C6-C7-Cl8 65° | 10.2
5: C1-O2-C3-C4 -179°; C3-N5-C6-C7 -100°; N5-C6-C7-Cl8 -63° | 10.3

## CC#CCOCOCc1ccncc1

1: C3-C4-O5-C6 -65°; C4-O5-C6-O7 -65°; O5-C6-O7-C8 -64°; C6-O7-C8-C9 -176°; O7-C8-C9-C10 -166° | 0.0
2: C3-C4-O5-C6 -67°; C4-O5-C6-O7 -68°; O5-C6-O7-C8 -62°; C6-O7-C8-C9 95°; O7-C8-C9-C10 66° | 1.4
3: C3-C4-O5-C6 177°; C4-O5-C6-O7 -67°; O5-C6-O7-C8 -64°; C6-O7-C8-C9 -70°; O7-C8-C9-C10 -45° | 4.3
4: C3-C4-O5-C6 -173°; C4-O5-C6-O7 68°; O5-C6-O7-C8 61°; C6-O7-C8-C9 -97°; O7-C8-C9-C10 108° | 4.4
5: C3-C4-O5-C6 -178°; C4-O5-C6-O7 67°; O5-C6-O7-C8 63°; C6-O7-C8-C9 171°; O7-C8-C9-C10 -21° | 4.8

## CC(=O)N[C@@H]1C[C@@H](S)CCC1=O

1: C1-C2-N4-C5 -174°; C2-N4-C5-C6 -78°; C6-C7-S8-H21 -42° | 0.0
2: C1-C2-N4-C5 -174°; C2-N4-C5-C6 -77°; C6-C7-S8-H21 -179° | 2.4
3: C1-C2-N4-C5 -173°; C2-N4-C5-C6 -81°; C6-C7-S8-H21 52° | 5.6
4: C1-C2-N4-C5 -172°; C2-N4-C5-C6 -82°; C6-C7-S8-H21 45° | 6.5

## C=C(C)/C=N\OC(=O)COc1ccccc1

1: C1-C2-C4-N5 170°; C4-N5-O6-C7 173°; N5-O6-C7-O8 -3°; O6-C7-C9-O10 18°; C7-C9-O10-C11 73° | 0.0
2: C1-C2-C4-N5 -178°; C4-N5-O6-C7 -179°; N5-O6-C7-O8 178°; O6-C7-C9-O10 179°; C7-C9-O10-C11 78° | 4.6
3: C1-C2-C4-N5 -178°; C4-N5-O6-C7 180°; N5-O6-C7-O8 0°; O6-C7-C9-O10 -8°; C7-C9-O10-C11 177° | 8.4